Conformers, computed (isolated molecules, atoms numbered as in the SMILES, hydrogens last, machine-learned potential, ±0.4 kJ/mol)

COC(=O)[C@@]1(S(C)(=O)=O)CCCN1

conformer,shape,ΔE (kJ/mol)
1,C1-O2-C3-O4 -6°; O2-C3-C5-S6 -90°; C3-C5-S6-C7 -76°,0.0
2,C1-O2-C3-O4 -6°; O2-C3-C5-S6 -60°; C3-C5-S6-C7 -156°; hydrogen bond N13-H···O4 2.14 Å,7.2
3,C1-O2-C3-O4 -1°; O2-C3-C5-S6 -177°; C3-C5-S6-C7 -60°,15.9

O=C1OC[C@@H](C(F)(F)F)[C@@H]1Cc1ccccc1

conformer,shape,ΔE (kJ/mol)
1,C4-C5-C6-F7 -178°; C5-C10-C11-C12 -48°; C10-C11-C12-C13 -81°,0.0
2,C4-C5-C6-F7 178°; C5-C10-C11-C12 -52°; C10-C11-C12-C13 98°,1.1
3,C4-C5-C6-F7 57°; C5-C10-C11-C12 66°; C10-C11-C12-C13 73°,7.9
4,C4-C5-C6-F7 -172°; C5-C10-C11-C12 71°; C10-C11-C12-C13 66°,11.7
5,C4-C5-C6-F7 -178°; C5-C10-C11-C12 149°; C10-C11-C12-C13 84°,12.9